# Conformers of Nc1ccc(/C=C\C=C/OC(F)(F)F)cc1, computed (gas phase, atoms numbered as in the SMILES, hydrogens last, ±0.1 kcal/mol)

conformer,shape,energy above the lowest (kcal/mol)
1,H17-N1-C2-C3 26°; C4-C5-C6-C7 -144°; C6-C7-C8-C9 -172°; C8-C9-O10-C11 177°; C9-O10-C11-F12 -180°,0.00
2,H17-N1-C2-C3 -27°; C4-C5-C6-C7 144°; C6-C7-C8-C9 174°; C8-C9-O10-C11 162°; C9-O10-C11-F12 61°,0.03
3,H17-N1-C2-C3 -28°; C4-C5-C6-C7 30°; C6-C7-C8-C9 44°; C8-C9-O10-C11 -171°; C9-O10-C11-F12 57°,3.36
4,H17-N1-C2-C3 -26°; C4-C5-C6-C7 -153°; C6-C7-C8-C9 44°; C8-C9-O10-C11 -170°; C9-O10-C11-F12 58°,3.50